Distorted molecules: calculated positions (Å) and forces (eV/Å, ±0.009); atoms in the order of the SMILES, hydrogens last

C=CC[C@@H](CC=O)c1ccco1

Energy above the relaxed shape: 1.475 eV

atom x y z Fx Fy Fz
C1 1.477 -0.646 2.527 3.272 -0.116 -0.556
C2 1.337 -1.251 1.333 -1.896 1.699 2.486
C3 0.013 -1.351 0.687 -0.840 2.536 0.386
C4 -0.063 -0.525 -0.625 -1.577 -0.879 0.339
C5 -1.403 -0.831 -1.384 1.661 1.109 0.054
C6 -1.377 -2.192 -1.969 -8.728 4.679 -1.294
O7 -0.541 -2.926 -2.056 8.027 -5.916 -0.047
C8 0.049 0.894 -0.384 1.065 3.246 0.513
C9 0.927 1.891 -0.766 -1.163 -0.824 0.597
C10 0.532 3.140 -0.190 -3.628 -6.564 0.806
C11 -0.601 2.798 0.521 1.380 1.838 0.044
O12 -0.851 1.500 0.448 -1.351 -1.328 0.173
H13 0.701 -0.110 2.974 -1.279 0.385 0.737
H14 2.514 -0.486 3.001 -1.747 -0.475 -0.822
H15 2.147 -1.607 0.831 2.138 -1.151 -1.248
H16 -0.148 -2.343 0.435 -0.723 -1.988 -0.379
H17 -0.800 -0.938 1.366 0.946 -0.799 -0.674
H18 0.755 -0.805 -1.242 0.698 -0.303 -0.714
H19 -2.248 -0.746 -0.716 -0.321 0.163 0.119
H20 -1.513 -0.079 -2.218 -0.143 -0.835 0.728
H21 -2.356 -2.504 -2.495 0.242 0.673 0.633
H22 1.758 1.660 -1.333 1.524 -0.047 -1.162
H23 0.944 4.002 -0.266 2.559 5.375 -0.503
H24 -1.191 3.421 1.185 -0.118 -0.476 -0.218

CSc1cc[nH]c(=O)c1

Energy above the relaxed shape: 2.210 eV

atom x y z Fx Fy Fz
C1 -2.740 0.333 -0.409 -4.011 -1.156 7.688
S2 -1.983 -1.206 0.231 -1.168 0.091 0.209
C3 -0.390 -0.604 0.246 4.571 0.092 -3.229
C4 0.350 -0.152 1.356 -2.520 -0.975 1.698
C5 1.669 0.151 1.303 -1.999 1.788 3.941
N6 2.230 0.276 0.191 1.876 -1.167 -6.595
C7 1.707 -0.217 -1.162 -4.680 0.349 7.841
O8 2.408 -0.136 -2.043 4.752 0.297 -6.531
C9 0.336 -0.654 -1.011 -1.691 -0.092 1.152
H10 -2.454 0.494 -1.335 1.094 1.071 -4.346
H11 -2.470 1.150 0.415 -0.743 -1.456 -2.257
H12 -3.935 -0.002 -0.240 3.082 1.472 -0.922
H13 -0.253 -0.111 2.258 0.637 0.052 0.292
H14 2.226 0.676 2.075 -0.407 -0.706 0.664
H15 3.183 0.557 0.121 0.599 0.190 -0.060
H16 -0.217 -1.011 -1.896 0.607 0.149 0.455